Calculated vibrations (gas phase, harmonic):

OC[C@@H]1CCC[C@H]1F, C6H11FO:

Harmonic vibrations (cm^-1): 58, 124, 186, 246, 265, 312, 362, 417, 562, 616, 687, 852, 863, 878, 924, 938, 983, 990, 998, 1041, 1081, 1125, 1151, 1173, 1215, 1226, 1242, 1276, 1314, 1321, 1330, 1348, 1356, 1383, 1405, 1449, 1478, 1496, 1512, 1526, 3006, 3048, 3058, 3058, 3061, 3073, 3099, 3108, 3117, 3126, 3862
Zero-point energy: 439 kJ/mol
Entropy at 298.15 K (vibrations below 60 cm^-1 counted as 60): 367.9 J/(mol K)
Rotational constants (GHz): 2.810, 1.714, 1.438

OC[C@@H]1CCC[C@H]1S, C6H12OS:

Harmonic vibrations (cm^-1): 57, 99, 157, 193, 238, 272, 319, 352, 442, 493, 531, 621, 731, 779, 855, 905, 929, 934, 973, 1004, 1029, 1069, 1092, 1116, 1146, 1190, 1201, 1245, 1265, 1282, 1298, 1305, 1327, 1339, 1352, 1376, 1400, 1450, 1493, 1499, 1514, 1522, 2689, 2978, 3014, 3028, 3038, 3052, 3070, 3084, 3097, 3108, 3123, 3764
Zero-point energy: 457 kJ/mol
Entropy at 298.15 K (vibrations below 60 cm^-1 counted as 60): 388.0 J/(mol K)
Rotational constants (GHz): 2.012, 1.550, 0.928

OO[C@@H]1CCC[C@H]1C(F)(F)F, C6H9F3O2:

Harmonic vibrations (cm^-1): 40, 69, 111, 178, 196, 218, 244, 284, 330, 344, 408, 500, 521, 581, 605, 663, 716, 843, 861, 886, 922, 934, 953, 960, 1000, 1045, 1097, 1118, 1143, 1207, 1214, 1222, 1251, 1296, 1302, 1321, 1338, 1351, 1361, 1368, 1391, 1427, 1486, 1500, 1514, 3051, 3061, 3064, 3078, 3086, 3120, 3130, 3136, 3780
Zero-point energy: 406 kJ/mol
Entropy at 298.15 K (vibrations below 60 cm^-1 counted as 60): 423.4 J/(mol K)
Rotational constants (GHz): 1.642, 0.823, 0.657

OO[C@@H]1CCC[C@H]1C1CC1, C8H14O2:

Harmonic vibrations (cm^-1): 33, 69, 124, 172, 191, 201, 244, 305, 346, 374, 451, 516, 576, 650, 786, 830, 832, 858, 886, 896, 927, 931, 933, 967, 998, 1006, 1036, 1048, 1074, 1096, 1128, 1136, 1148, 1202, 1211, 1225, 1237, 1254, 1290, 1298, 1323, 1336, 1349, 1352, 1366, 1394, 1441, 1474, 1484, 1496, 1511, 1519, 3022, 3032, 3039, 3051, 3056, 3103, 3110, 3127, 3141, 3142, 3148, 3228, 3241, 3783
Zero-point energy: 555 kJ/mol
Entropy at 298.15 K (vibrations below 60 cm^-1 counted as 60): 415.8 J/(mol K)
Rotational constants (GHz): 1.844, 1.012, 0.717

OO[C@@H]1CCC[C@H]1Cc1ccccc1, C12H16O2:

Harmonic vibrations (cm^-1): 27, 40, 52, 74, 149, 163, 198, 200, 236, 269, 349, 363, 411, 417, 476, 557, 587, 627, 631, 711, 747, 765, 777, 825, 836, 859, 884, 901, 918, 923, 932, 964, 986, 989, 1004, 1019, 1026, 1050, 1072, 1088, 1102, 1124, 1168, 1176, 1198, 1210, 1235, 1239, 1259, 1272, 1296, 1321, 1328, 1338, 1349, 1357, 1360, 1373, 1377, 1405, 1483, 1487, 1493, 1498, 1519, 1533, 1632, 1654, 3028, 3040, 3055, 3062, 3070, 3072, 3094, 3102, 3113, 3123, 3167, 3168, 3185, 3194, 3207, 3785
Zero-point energy: 678 kJ/mol
Entropy at 298.15 K (vibrations below 60 cm^-1 counted as 60): 478.1 J/(mol K)
Rotational constants (GHz): 1.433, 0.374, 0.324